Bonds broken and formed, computed (isolated molecules, 298.15 K, bond dissociation enthalpies in kcal/mol, ±0.6 kcal/mol)

CC(C)(C)c1ccncc1CN + ClCl → CCl + CC(C)(Cl)c1ccncc1CN
Broken: C-C in CC(C)(C)c1ccncc1CN 75.8, Cl-Cl in ClCl 57.8
Formed: C-Cl in CCl 83.6, C-Cl in CC(C)(Cl)c1ccncc1CN 73.8
ΔH = 133.6 - 157.4 = -23.8 kcal/mol